Bond dissociation enthalpies of CSC(C)CC1CC1 (computed, gas phase, 298.15 K, ±0.5 kcal/mol)

bond	radicals formed	bond dissociation enthalpy (kcal/mol)
C-S	[CH3] (methyl radical) + CC([S])CC1CC1	73.4
C-S	C[S] + C[CH]CC1CC1	71.8
C-C	CS[CH]CC1CC1 + [CH3] (methyl radical)	82.5
C-C	C[CH]SC + [CH2]C1CC1	79.2
C-C	[CH2]C(C)SC + [CH]1CC1	97.3
C-H	[CH2]SC(C)CC1CC1 + [H] (hydrogen atom)	93.2
C-H	CS[C](C)CC1CC1 + [H] (hydrogen atom)	92.4
C-H	[CH2]C(CC1CC1)SC + [H] (hydrogen atom)	100.6
C-H	CSC(C)[CH]C1CC1 + [H] (hydrogen atom)	96.3
C-H	CSC(C)C[C]1CC1 + [H] (hydrogen atom)	105.9
C-H	CSC(C)CC1[CH]C1 + [H] (hydrogen atom)	108.8